Computed conformers (gas phase, atoms numbered as in the SMILES, hydrogens last, machine-learned potential, ±0.4 kJ/mol)

NS(=O)(=O)c1ncccc1/N=N/c1nnc[nH]1

| conformer | shape | relative energy (kJ/mol) |
| --- | --- | --- |
| 1 | H18-N1-S2-O3 -177°; N1-S2-C5-N6 1°; C9-C10-N11-N12 0°; N11-N12-C13-N14 -179° | 0.0 |
| 2 | H18-N1-S2-O3 158°; N1-S2-C5-N6 25°; C9-C10-N11-N12 -10°; N11-N12-C13-N14 -175° | 12.5 |

CO[C@H]1SCC[C@H]2CCC[C@](Cl)([Si](C)(C)C)[C@H]21

| conformer | shape | relative energy (kJ/mol) |
| --- | --- | --- |
| 1 | C1-O2-C3-S4 75°; C10-C11-Si13-C14 46°; O2 on C3 axial; C8 on C7 axial; C11 on C17 equatorial; C6 on C7 equatorial; Cl12 on C11 equatorial; Si13 on C11 axial; C3 on C17 axial | 0.0 |
| 2 | C1-O2-C3-S4 77°; C10-C11-Si13-C14 -70° | 15.0 |

CO[C@H]1SCC[C@H]2CCC[C@@](Cl)([Si](C)(C)C)[C@@H]21

| conformer | shape | relative energy (kJ/mol) |
| --- | --- | --- |
| 1 | C1-O2-C3-S4 59°; C10-C11-Si13-C14 74° | 0.0 |
| 2 | C1-O2-C3-S4 59°; C10-C11-Si13-C14 73° | 1.8 |
| 3 | C1-O2-C3-S4 -56°; C10-C11-Si13-C14 -46° | 12.2 |
| 4 | C1-O2-C3-S4 80°; C10-C11-Si13-C14 -132° | 21.8 |

NCCBc1ccc(F)cc1

| conformer | shape | relative energy (kJ/mol) |
| --- | --- | --- |
| 1 | H12-N1-C2-C3 -62°; N1-C2-C3-B4 -176°; C2-C3-B4-C5 179°; C3-B4-C5-C6 179° | 0.0 |
| 2 | H12-N1-C2-C3 -176°; N1-C2-C3-B4 -64°; C2-C3-B4-C5 177°; C3-B4-C5-C6 178° | 0.1 |
| 3 | H12-N1-C2-C3 59°; N1-C2-C3-B4 63°; C2-C3-B4-C5 -177°; C3-B4-C5-C6 3° | 1.2 |
| 4 | H12-N1-C2-C3 58°; N1-C2-C3-B4 180°; C2-C3-B4-C5 -180°; C3-B4-C5-C6 180° | 1.4 |
| 5 | H12-N1-C2-C3 -66°; N1-C2-C3-B4 69°; C2-C3-B4-C5 -98°; C3-B4-C5-C6 -179° | 2.1 |

CC(=O)[SiH2]CC(C)C

| conformer | shape | relative energy (kJ/mol) |
| --- | --- | --- |
| 1 | C1-C2-Si4-C5 -148°; C2-Si4-C5-C6 84°; Si4-C5-C6-C7 -180° | 0.0 |
| 2 | C1-C2-Si4-C5 167°; C2-Si4-C5-C6 -63°; Si4-C5-C6-C7 168° | 0.2 |
| 3 | C1-C2-Si4-C5 -156°; C2-Si4-C5-C6 60°; Si4-C5-C6-C7 -171° | 0.4 |
| 4 | C1-C2-Si4-C5 175°; C2-Si4-C5-C6 -169°; Si4-C5-C6-C7 176° | 1.8 |
| 5 | C1-C2-Si4-C5 -153°; C2-Si4-C5-C6 84°; Si4-C5-C6-C7 73° | 2.2 |

COC[C@](C)(C[N+](=O)[O-])c1nnns1

| conformer | shape | relative energy (kJ/mol) |
| --- | --- | --- |
| 1 | C1-O2-C3-C4 -179°; O2-C3-C4-C5 179°; C3-C4-C6-N7 70°; C4-C6-N7-O8 103°; C3-C4-C10-N11 -149° | 0.0 |
| 2 | C1-O2-C3-C4 -173°; O2-C3-C4-C5 -60°; C3-C4-C6-N7 63°; C4-C6-N7-O8 -86°; C3-C4-C10-N11 142° | 1.1 |
| 3 | C1-O2-C3-C4 179°; O2-C3-C4-C5 57°; C3-C4-C6-N7 170°; C4-C6-N7-O8 60°; C3-C4-C10-N11 58° | 4.5 |
| 4 | C1-O2-C3-C4 178°; O2-C3-C4-C5 66°; C3-C4-C6-N7 -55°; C4-C6-N7-O8 157°; C3-C4-C10-N11 168° | 5.2 |
| 5 | C1-O2-C3-C4 167°; O2-C3-C4-C5 58°; C3-C4-C6-N7 -62°; C4-C6-N7-O8 93°; C3-C4-C10-N11 7° | 9.3 |